Computed proton affinities of CCc1ccc(C)cn1 (isolated molecules, 298.15 K, from a machine-learned potential, ±2 kJ/mol)

| ion formed | atom | proton affinity (kJ/mol) |
| --- | --- | --- |
| CCc1ccc(C)c[nH+]1 | N | 963 |